Electron affinities of radicals, calculated (isolated molecules, 298.15 K, ±2 kJ/mol)

| radical | anion | electron affinity (kJ/mol) |
| --- | --- | --- |
| COCCSC(=O)[CH]S | COCCSC(=O)[CH-]S | 204 |
| COCCSC(=O)C[S] | COCCSC(=O)C[S-] | 253 |
| [CH2]C(=O)SCOC | [CH2-]C(=O)SCOC | 226 |
| [CH2]S(=O)CSC(=O)CN | [CH2-]S(=O)CSC(=O)CN | 222 |
| CS(=O)[CH]SC(=O)CN | CS(=O)[CH-]SC(=O)CN | 219 |
| CS(=O)CSC(=O)[CH]N | CS(=O)CSC(=O)[CH-]N | 194 |
| CS(=O)CSC(=O)C[NH] | CS(=O)CSC(=O)C[NH-] | 194 |